Distorted molecules, calculated positions (Å) and forces (eV/Å, ±0.009). Atoms in the order of the SMILES, hydrogens last

**O=NOC[SiH3]**

Energy above the relaxed shape: 1.930 eV

{"atoms": ["O", "N", "O", "C", "Si", "H", "H", "H", "H", "H"],
 "positions": [[-0.651, 2.842, -1.556], [-0.464, 2.27, -0.63], [-0.323, 1.056, -0.789], [0.033, 0.246, 0.547], [0.203, -1.533, 0.192], [1.113, 0.683, 0.842], [-0.688, 0.431, 1.164], [1.152, -1.883, -0.913], [-1.124, -2.137, -0.34], [0.479, -2.253, 1.345]],
 "forces": [[-1.767, 4.949, -8.619], [1.112, 1.868, 10.361], [1.263, -8.845, 0.205], [6.131, 2.392, -4.953], [-1.545, -1.45, -3.383], [-2.684, -0.791, -0.27], [-3.946, 1.494, 3.892], [0.011, 0.394, 0.511], [0.821, 0.66, 0.495], [0.606, -0.67, 1.759]]}

**CC(C)(C)COCOCCO**

Energy above the relaxed shape: 6.309 eV

{"atoms": ["C", "C", "C", "C", "C", "O", "C", "O", "C", "C", "O", "H", "H", "H", "H", "H", "H", "H", "H", "H", "H", "H", "H", "H", "H", "H", "H", "H", "H"],
 "positions": [[-1.652, -0.182, -2.508], [-1.718, -0.213, -1.096], [-1.753, 1.162, -0.677], [-3.144, -0.766, -0.379], [-0.433, -0.968, -0.365], [0.601, -0.226, -0.842], [1.819, -0.739, -0.367], [1.947, -0.599, 1.025], [2.132, 0.8, 1.265], [2.555, 0.871, 2.661], [3.838, 0.236, 3.111], [-1.705, -1.411, -2.708], [-2.556, 0.033, -2.942], [-0.79, 0.141, -2.897], [-2.663, 1.885, -1.016], [-1.061, 1.714, -1.116], [-1.808, 1.364, 0.43], [-2.885, -1.929, -0.634], [-3.983, -0.31, -0.901], [-2.925, -0.725, 0.699], [-0.574, -1.776, -0.638], [-0.463, -0.81, 0.792], [1.779, -1.88, -0.457], [2.705, -0.296, -0.963], [1.266, 1.321, 1.125], [3.01, 1.353, 0.66], [2.671, 1.96, 3.11], [1.598, 0.48, 3.364], [3.628, -0.583, 2.721]],
 "forces": [[-1.767, -7.999, -0.622], [-1.935, -0.287, 5.918], [-4.367, 3.521, 3.215], [4.964, -3.657, -2.276], [-2.59, 15.835, 5.629], [2.872, 0.1, -0.798], [0.636, -2.529, -0.808], [0.75, 1.655, -1.387], [4.562, -0.409, -0.073], [-0.984, 2.347, 6.326], [-2.578, 1.831, -1.263], [0.582, 2.512, -0.402], [-1.815, 1.517, -1.204], [2.916, 1.605, -1.61], [1.094, -2.33, 0.331], [3.951, 2.388, -1.382], [0.558, -0.408, -0.89], [-1.903, 2.19, 0.492], [-0.099, -0.305, 0.643], [-0.95, 0.615, -0.471], [-0.961, -14.424, -4.557], [-0.436, -0.693, -1.958], [0.355, 1.403, -0.397], [-1.568, -0.481, 1.051], [-2.339, 1.397, -0.434], [-1.823, -1.713, 0.541], [-0.305, -1.922, -1.501], [2.553, 0.456, -1.709], [0.627, -2.215, -0.406]]}